Isomers, computed (isolated molecules, 298.15 K):

C14H18N2O4S3 (±1.4 kJ/mol):

isomer	enthalpy above the lowest of these (kJ/mol)
CN[C@@]1(OC(=O)[C@@H]2CC[C@H](Sc3cncs3)[C@@H]2C(=O)OC)CS1	14
CN[C@@]1(OC(=O)[C@@H]2CC[C@@H](Sc3cncs3)[C@H]2C(=O)OC)CS1	10
CN[C@@]1(OC(=O)[C@@H]2CC[C@@H](Sc3cncs3)[C@@H]2C(=O)OC)CS1	8
CN[C@@]1(OC(=O)[C@@H]2CC[C@H](Sc3cncs3)[C@H]2C(=O)OC)CS1	0

C6H10O3S (±1.9 kJ/mol):

isomer	enthalpy above the lowest of these (kJ/mol)
C=CCC(=O)OC[S@@](C)=O	202
C=CCOC(=O)C[S@@](C)=O	195
COCCC(=O)SCC=O	150
CSCC(=O)OCC(C)=O	70
CSCOC(=O)CC(C)=O	67
CC(=O)CCC(=O)OCS	48
CCC(=O)SCC(=O)OC	43
CCCC(=O)SCC(=O)O	0

C12H13N3O5S2 (±4 kJ/mol):

isomer	enthalpy above the lowest of these (kJ/mol)
O=S(=O)(c1ccccc1)[C@@]1(S(=O)(=O)c2conn2)CCCN1	207
COc1ccc(S(=O)(=O)Nc2cccc(S(C)(=O)=O)c2)nn1	94
Nc1c(O)c(S)cc(S(=O)(=O)Nc2ccccc2NO)c1O	21
NS(=O)(=O)Cc1cnccc1S(=O)(=O)c1cncc(CO)c1	5
CCOc1ccnc(S(=O)(=O)c2ccc(S(N)(=O)=O)cc2)n1	0